Calculated reaction energies (isolated molecules, 298.15 K, ±3 kJ/mol)

reaction: ΔH (kJ/mol)
CN(C)C(Cl)NC(=O)CCc1ccccc1 + Cl (hydrogen chloride) -> CN(C)CNC(=O)CCc1ccccc1 + ClCl (chlorine): 139.8
CN(C)CNC(=O)CCc1cccc(Cl)c1 + Cl (hydrogen chloride) -> CN(C)CNC(=O)CCc1ccccc1 + ClCl (chlorine): 126.7
CN(C)CN + O=C(O)CCl -> CN(C)CNC(=O)CCl + O (water): -42.8
CN(CCl)CNC(=O)CCl + Cl (hydrogen chloride) -> CN(C)CNC(=O)CCl + ClCl (chlorine): 137.1
CN(C)CN + O=C(O)CF -> CN(C)CNC(=O)CF + O (water): -43.4
CC(=O)NCN(C)C + CF (fluoromethane) -> CN(C)CNC(=O)CF + C (methane): -20.1
CN(CCl)CNC(=O)CP(C)(C)=O + Cl (hydrogen chloride) -> CN(C)CNC(=O)CP(C)(C)=O + ClCl (chlorine): 119.5
CN(C)CN + CP(C)(=O)CC(=O)O -> CN(C)CNC(=O)CP(C)(C)=O + O (water): -40.1
CC(=O)NCN(C)C + CS(C)(=O)=O (dimethyl sulfone) -> CN(C)CNC(=O)CS(C)(=O)=O + C (methane): -14.7
CN(C)CN + CS(=O)(=O)CC(=O)O -> CN(C)CNC(=O)CS(C)(=O)=O + O (water): -43.2
CC(=O)NCN(C)C + C[N+](=O)[O-] (nitromethane) -> CN(C)CNC(=O)C[N+](=O)[O-] + C (methane): -6.3
CN(C)CN + O=C(O)C[N+](=O)[O-] -> CN(C)CNC(=O)C[N+](=O)[O-] + O (water): -42.8
CN(C)CNC(=O)Cc1ccc(N)cc1[N+](=O)[O-] + O (water) -> CN(C)CNC(=O)Cc1ccc(N)cc1 + O[N+](=O)[O-] (nitric acid): 122.0
CC(=O)NCN(C)C + Cc1ccc(N)cc1 -> CN(C)CNC(=O)Cc1ccc(N)cc1 + C (methane): -19.5
CN (methylamine) + O=C(O)CB(O)O -> CNC(=O)CB(O)O + O (water): -33.4
CCB(O)O + CNC=O -> CNC(=O)CB(O)O + C (methane): -67.8
CNC(=O)CC(N)=O -> CNC(=O)CC#N + O (water): 84.6
CN (methylamine) + N#CCC(=O)O -> CNC(=O)CC#N + O (water): -43.9
CN (methylamine) + [N-]=[N+]=NC(=O)CC(=O)O -> CNC(=O)CC(=O)N=[N+]=[N-] + O (water): -41.0
CNC(=O)CC(=O)n1ccnn1 -> CNC(=O)CC(=O)N=[N+]=[N-] + C#C (acetylene): 249.1
CNC(=O)CC(=O)O + O (water) -> CNC(=O)CC(=O)OO + [H][H] (hydrogen): 331.1
O=C(CC(=O)OO)NCCl + Cl (hydrogen chloride) -> CNC(=O)CC(=O)OO + ClCl (chlorine): 109.5
CNC(=O)CC(C)(O)OC -> CNC(=O)CC(C)=O + CO (methanol): 49.3
CNC(=O)CC(C)(O)C#N -> CNC(=O)CC(C)=O + C#N (hydrogen cyanide): 55.3